Computed geometry and vibrations (isolated molecules, Å, at the energy minimum)

**CN(C)[C@H](N(COc1cnccn1)c1ccccc1)P(C)C, C16H23N4OP**

Vibrational wavenumbers, cm⁻¹: 15, 27, 41, 45, 59, 72, 94, 109, 122, 150, 168, 188, 198, 214, 230, 232, 253, 265, 272, 288, 308, 318, 346, 364, 375, 384, 418, 430, 460, 481, 527, 538, 545, 614, 623, 631, 689, 692, 707, 720, 763, 767, 792, 809, 839, 844, 853, 880, 895, 902, 903, 933, 937, 941, 971, 978, 980, 993, 996, 1013, 1023, 1050, 1054, 1072, 1080, 1106, 1123, 1124, 1174, 1177, 1187, 1202, 1215, 1224, 1249, 1284, 1292, 1310, 1313, 1316, 1319, 1333, 1340, 1353, 1374, 1402, 1422, 1438, 1455, 1464, 1470, 1472, 1474, 1488, 1491, 1498, 1503, 1503, 1508, 1513, 1520, 1540, 1587, 1627, 1631, 1651, 2939, 2949, 2972, 3022, 3028, 3081, 3082, 3084, 3104, 3109, 3126, 3135, 3143, 3154, 3157, 3181, 3185, 3186, 3187, 3202, 3207, 3208, 3213
Zero-point energy: 986 kJ/mol
Entropy at 298.15 K (vibrations below 60 cm^-1 counted as 60): 647.3 J/(mol K)
Rotational constants (GHz): 0.319, 0.195, 0.155

45
C16H23N4OP
H -1.2589 2.4854 -1.2904
H -0.3708 -2.1816 2.7598
H 2.6388 3.9896 3.1869
C -2.9872 -1.4135 1.7367
C 0.7000 1.5828 0.8139
C -3.4045 -0.0568 -1.1528
H 2.4019 -3.3794 0.0263
C 2.0864 1.4682 0.9779
H 3.8440 2.2244 1.9252
H 0.7453 -1.2204 1.7817
H -3.8773 -1.5333 1.1247
H -4.0993 0.2925 -0.3745
H -2.9488 -2.2473 2.4383
C 2.1025 3.3236 2.5271
O 1.3899 -1.1016 -0.5903
H -0.5039 -0.4141 2.7529
C 1.9233 -1.9256 -1.5022
N 3.0037 -4.0167 -1.8462
H -2.8796 2.4952 -0.5608
C 2.4501 -3.1441 -1.0285
C 2.5126 -2.4907 -3.6023
H -3.8465 0.1669 -2.1221
H 0.1823 4.2066 2.9055
C -2.2382 2.0131 -1.3154
C 3.0335 -3.6833 -3.1499
H 1.4960 0.7464 -1.5219
C -1.3612 0.3293 0.1412
C -0.2774 -1.2890 2.1409
C 0.7309 0.0918 -1.1097
C 0.0293 2.5878 1.5248
P -1.4409 -1.4694 0.7305
H 2.5402 -2.2313 -4.6517
H 3.4839 -4.3923 -3.8289
H -3.0674 -0.4868 2.3093
H -1.0343 2.7285 1.4010
H -2.6810 2.1787 -2.2959
N 0.0212 0.7390 -0.0757
C 2.7743 2.3371 1.8170
C 0.7253 3.4378 2.3733
H -1.7458 0.9288 0.9777
N 1.9501 -1.5907 -2.7760
N -2.1050 0.5830 -1.0839
H 0.0359 -0.2128 -1.8866
H 2.6238 0.6815 0.4695
H -3.2974 -1.1371 -1.0761

**C[Si](C)(C)[C@H]1CCCCc2c(S(C)(=O)=O)cc3ccccc3c21, C19H26O2SSi**

Vibrational wavenumbers, cm⁻¹: 26, 34, 52, 67, 78, 111, 124, 144, 154, 158, 167, 185, 190, 193, 196, 207, 214, 227, 239, 244, 260, 280, 312, 319, 327, 360, 378, 399, 425, 443, 456, 484, 501, 529, 538, 566, 586, 607, 620, 634, 666, 677, 696, 699, 714, 727, 755, 757, 769, 774, 778, 805, 831, 853, 857, 863, 869, 876, 911, 924, 928, 939, 964, 975, 977, 978, 997, 999, 1052, 1064, 1076, 1089, 1117, 1125, 1161, 1172, 1191, 1200, 1216, 1230, 1246, 1270, 1284, 1285, 1288, 1296, 1301, 1338, 1351, 1356, 1364, 1370, 1377, 1380, 1392, 1402, 1416, 1454, 1457, 1458, 1459, 1460, 1465, 1470, 1473, 1476, 1478, 1493, 1502, 1506, 1521, 1540, 1605, 1627, 1664, 3010, 3023, 3024, 3026, 3034, 3038, 3057, 3060, 3078, 3082, 3094, 3102, 3105, 3106, 3110, 3111, 3113, 3116, 3158, 3166, 3177, 3179, 3188, 3205, 3206, 3224
Zero-point energy: 1076 kJ/mol
Entropy at 298.15 K (vibrations below 60 cm^-1 counted as 60): 666.0 J/(mol K)
Rotational constants (GHz): 0.287, 0.200, 0.147

49
C19H26O2SSi
H -2.3928 -1.2847 3.1196
H -1.1052 1.9289 3.9438
C -1.4609 -1.0331 2.6087
H 1.0561 0.7600 2.8050
H -0.6578 -1.0959 3.3439
H -2.0424 2.9212 2.8277
C 0.5725 -0.9475 -2.7556
C -1.7056 2.5692 -2.8197
H 1.0905 2.4312 2.3196
C 1.6299 -1.1627 0.9150
H 0.9141 -1.0995 1.7313
H 0.7321 -1.4985 -3.6714
H -2.9081 -0.0069 -0.1567
S 2.1059 -2.8676 -1.7408
C 2.5171 1.1800 1.2966
C -0.0494 1.2330 0.9521
H -0.2997 2.2494 0.6468
H -1.3519 2.7313 -0.7514
C 1.1379 -1.3868 -1.5890
H -2.2872 3.4803 -2.8387
H 1.6740 -5.0338 -1.0498
O 2.1866 -3.1962 -3.1343
H 2.5230 1.6021 0.2896
C 2.8552 -0.3100 1.2508
H -3.3247 1.6390 0.3092
C -1.9283 1.9123 3.2283
C -1.1662 2.1395 -1.6330
H -1.2874 -1.7933 1.8456
C -1.5115 1.8405 -4.0104
H 0.1749 -4.1941 -1.5455
C 1.1005 -4.1114 -0.9835
H 3.6446 -0.5104 0.5265
C -0.7679 0.6924 -3.9765
Si -1.6244 0.6741 1.8599
C -0.3908 0.9501 -1.5532
C -3.0865 0.6485 0.6971
H -1.9436 2.1893 -4.9371
O 3.3127 -2.7353 -0.9769
H -2.8400 1.6685 3.7761
C 0.1947 0.4623 -0.3309
H -3.9670 0.2784 1.2263
H 0.9091 -3.8566 0.0546
C 0.9587 -0.6998 -0.3526
H 3.2251 -0.6272 2.2287
C 1.1487 1.4137 1.9318
C -0.1982 0.2318 -2.7636
H 3.2866 1.7083 1.8610
H 1.9437 -2.1986 0.8496
H -0.5970 0.1146 -4.8750

**CC(=O)N[C@H]1C[C@H](Cl)[C@H](Cl)[C@@H]2[C@@H](N)[C@H](F)C[C@H]21, C11H17Cl2FN2O**

Vibrational wavenumbers, cm⁻¹: 22, 40, 62, 66, 72, 89, 109, 146, 169, 178, 208, 234, 263, 278, 292, 320, 328, 374, 403, 408, 460, 482, 520, 549, 557, 614, 631, 645, 653, 695, 740, 833, 846, 851, 896, 902, 932, 963, 991, 1009, 1020, 1030, 1045, 1049, 1059, 1083, 1111, 1118, 1143, 1158, 1166, 1172, 1218, 1238, 1258, 1264, 1274, 1277, 1292, 1300, 1308, 1323, 1334, 1352, 1359, 1380, 1390, 1393, 1400, 1407, 1422, 1443, 1474, 1478, 1488, 1496, 1535, 1661, 1752, 2970, 3038, 3054, 3056, 3058, 3064, 3073, 3079, 3083, 3116, 3118, 3136, 3137, 3154, 3499, 3591, 3646
Zero-point energy: 738 kJ/mol
Entropy at 298.15 K (vibrations below 60 cm^-1 counted as 60): 563.2 J/(mol K)
Rotational constants (GHz): 0.401, 0.338, 0.216

34
C11H17Cl2FN2O
C 1.4698 0.3303 1.1538
N -1.5442 0.6546 0.8806
H -1.4045 -2.6646 0.2755
C 0.5165 -0.6950 0.5480
H 2.6322 -1.2916 -1.2003
H 3.5138 0.3653 -2.5448
C -0.0445 -1.4210 -1.8232
H 1.0170 1.3224 1.1030
H -1.0419 -0.9888 1.9997
Cl 0.6202 -3.0721 -1.6355
H 0.2465 0.5553 -1.1582
C 0.6911 -0.4276 -0.9414
H -1.8686 -0.3753 -1.6853
H -2.9352 2.7901 0.8678
C 2.1988 -0.2933 -1.1237
C 2.6840 0.2834 0.2296
H 3.1691 1.2522 0.1074
H -1.6153 3.5992 1.7281
C -1.5144 -1.3726 -1.4179
C -1.5648 1.4896 1.9588
H -2.1466 0.8774 0.1092
C -1.7337 -1.6468 0.0662
H 2.3035 1.4136 -2.2475
N 2.5262 0.4303 -2.3399
H 0.8957 -1.6996 0.7596
Cl -2.5111 -2.4801 -2.3987
H -2.9624 2.9336 2.6391
H -2.7987 -1.5922 0.2895
H 1.7425 0.1430 2.1892
C -0.9538 -0.6748 0.9598
C -2.3282 2.7781 1.7708
F 3.6498 -0.5717 0.7634
H 0.0716 -1.1780 -2.8763
O -0.9803 1.2266 2.9936

**CC(=O)N[C@H]1C[C@H](Cl)[C@H](Cl)[C@@H]2[C@@H](N)[C@@H](F)C[C@@H]21, C11H17Cl2FN2O**

Vibrational wavenumbers, cm⁻¹: 39, 42, 55, 66, 75, 88, 124, 149, 168, 192, 201, 234, 242, 262, 279, 313, 325, 355, 392, 428, 432, 486, 510, 541, 577, 617, 629, 661, 668, 731, 766, 820, 834, 871, 876, 900, 928, 951, 973, 976, 1009, 1029, 1058, 1060, 1087, 1105, 1121, 1138, 1146, 1163, 1170, 1186, 1201, 1240, 1257, 1276, 1280, 1288, 1293, 1308, 1325, 1330, 1338, 1355, 1360, 1362, 1375, 1380, 1384, 1406, 1424, 1439, 1478, 1489, 1490, 1496, 1549, 1664, 1745, 3022, 3037, 3046, 3056, 3058, 3070, 3071, 3100, 3106, 3119, 3123, 3132, 3136, 3156, 3504, 3595, 3638
Zero-point energy: 739 kJ/mol
Entropy at 298.15 K (vibrations below 60 cm^-1 counted as 60): 563.5 J/(mol K)
Rotational constants (GHz): 0.395, 0.334, 0.220

34
C11H17Cl2FN2O
N 0.7602 1.9475 0.7940
H 0.7757 2.1312 1.7814
C -0.4057 -1.6251 -0.0112
C -0.4950 -0.1524 0.4696
C 1.7514 -1.6696 1.1352
H 0.8613 4.3415 1.6521
F -3.2211 -1.2316 -0.1122
C 0.8423 0.5725 0.3400
C 1.0103 -2.1957 -0.0794
H -1.1552 1.1029 -1.1792
C 1.9683 -0.1573 1.0873
H -0.4384 4.7317 0.5127
H 1.1406 -1.9356 1.9984
C -1.2294 -1.7040 -1.2974
H -2.3995 -3.3273 -0.9721
Cl 1.8956 -1.7765 -1.5829
N -1.6368 -3.0644 -1.5843
H 1.2326 5.0411 0.0611
H -2.9090 -0.4186 -1.9211
H -2.2886 1.1130 0.1695
C -2.3251 -0.6766 -1.0392
C 0.6549 3.0046 -0.0579
H -0.7902 -0.1368 1.5222
H -1.9691 -3.1522 -2.5346
C -1.6036 0.4865 -0.3975
H -0.6265 -1.3367 -2.1300
H -0.9190 -2.2525 0.7236
H 2.0409 0.2088 2.1135
Cl 3.3032 -2.5119 1.3975
H 1.0955 0.6345 -0.7165
O 0.6059 2.8734 -1.2686
H 0.9745 -3.2807 -0.0756
C 0.5810 4.3601 0.6010
H 2.9180 0.0562 0.6004

**N#C[C@H]1C[C@H]([N+](=O)[O-])CO1, C5H6N2O3**

Vibrational wavenumbers, cm⁻¹: 27, 46, 109, 164, 246, 309, 348, 427, 537, 558, 611, 648, 747, 814, 846, 880, 930, 953, 981, 1025, 1074, 1107, 1127, 1219, 1246, 1277, 1309, 1336, 1352, 1365, 1384, 1409, 1480, 1520, 1616, 2290, 3032, 3101, 3114, 3152, 3157, 3174
Zero-point energy: 311 kJ/mol
Entropy at 298.15 K (vibrations below 60 cm^-1 counted as 60): 391.2 J/(mol K)
Rotational constants (GHz): 3.705, 0.836, 0.787

16
C5H6N2O3
O -2.0455 -2.0183 1.0443
C -0.1754 -0.6796 0.7907
H 0.2654 0.3858 -2.0964
N -1.1650 -1.6897 0.2668
C 0.4348 0.7062 -1.0714
C -0.8636 0.6752 0.8166
C 0.9650 -0.4455 -0.1814
H -1.9014 0.6340 1.1311
H 1.8455 -0.1326 0.3743
H -0.3023 1.3538 1.4655
C 1.3701 1.8466 -1.0768
H 0.1163 -1.0428 1.7705
N 2.1203 2.7259 -1.0555
O -0.8207 1.0983 -0.5359
O -1.0457 -2.0887 -0.8793
H 1.2024 -1.3286 -0.7632

**C=C(CO/C=C\c1cccs1)OC(C)=O, C11H12O3S**

Vibrational wavenumbers, cm⁻¹: 16, 26, 51, 60, 73, 98, 119, 121, 181, 195, 238, 264, 321, 360, 431, 448, 451, 542, 544, 572, 602, 613, 661, 672, 706, 734, 739, 750, 786, 836, 852, 872, 894, 909, 915, 924, 996, 1017, 1050, 1054, 1070, 1073, 1097, 1147, 1225, 1245, 1258, 1266, 1291, 1316, 1371, 1394, 1410, 1430, 1448, 1480, 1482, 1486, 1501, 1558, 1702, 1725, 1815, 3045, 3060, 3104, 3140, 3176, 3178, 3183, 3204, 3207, 3224, 3250, 3275
Zero-point energy: 547 kJ/mol
Entropy at 298.15 K (vibrations below 60 cm^-1 counted as 60): 525.0 J/(mol K)
Rotational constants (GHz): 0.950, 0.337, 0.311

27
C11H12O3S
C -0.5797 1.9099 -0.3782
H 0.6662 -3.3667 -1.2215
C 2.6912 2.1094 1.4558
O -0.8271 -0.9669 -2.6588
C -2.4549 -1.1491 -0.5137
C 3.3542 1.2020 2.3188
O -1.3092 -1.9135 -0.6688
O -1.0716 0.6973 -0.0240
H -3.6456 -2.8347 -0.1488
H 2.8970 -0.7966 3.1167
H 1.3799 -1.8147 -0.7965
C 0.8153 -2.3457 -1.5627
H -2.2868 0.6310 -1.6853
C -2.3017 0.3358 -0.6370
H 0.9207 3.3229 -0.2321
C -0.5000 -1.6563 -1.7326
C -3.5881 -1.7585 -0.1879
S 1.1569 0.0731 1.6508
H -4.4646 -1.1753 0.0459
C 1.4787 1.6442 1.0011
C 2.6370 0.0553 2.5111
H 1.3573 -2.3260 -2.5011
C 0.5920 2.3481 0.0989
H 3.0830 3.0745 1.1707
H -3.1377 0.8183 -0.1278
H 4.3140 1.3890 2.7745
H -1.1763 2.4933 -1.0673